# Tautomeric equilibria (calculated, isolated molecules, 298.15 K, from a machine-learned potential, ±1.7 kJ/mol)

tautomer A: tautomer B; ΔH (A to B) (kJ/mol); ΔG (A to B) (kJ/mol)
- C#CCNC=CC(N)=O: C#CCN=CCC(N)=O; 17; 16
- C#CCN=CCC(=N)O: C#CCN=CCC(N)=O; -51; -52
- C#CCN=CC=C(N)O: C#CCN=CCC(N)=O; -26; -29
- C#CCNC=CC(=N)O: C#CCN=CCC(N)=O; -46; -47